# Reaction thermochemistry (computed, gas phase, 298.15 K, from a machine-learned potential, ±3 kJ/mol)

{"reaction": "CN (methylamine) + CS(=O)CC(=O)O → CNC(=O)CS(C)=O + O (water)", "type": "reverse of the hydrolysis of the C(=O)-N bond", "delta_h_kj_per_mol": -40}
{"reaction": "CS(=O)CC(=O)NCCl + Cl (hydrogen chloride) → CNC(=O)CS(C)=O + ClCl (chlorine)", "type": "reverse of the chlorination of a saturated carbon", "delta_h_kj_per_mol": 120}
{"reaction": "CNC(C)=O (N-methylacetamide) + CS(C)=O (dimethyl sulfoxide) → CNC(=O)CS(C)=O + C (methane)", "type": "reverse of the exchange of groups with methane", "delta_h_kj_per_mol": -25}
{"reaction": "CNC(=O)CS(=O)CCl + Cl (hydrogen chloride) → CNC(=O)CS(C)=O + ClCl (chlorine)", "type": "reverse of the chlorination of a saturated carbon", "delta_h_kj_per_mol": 100}
{"reaction": "CN (methylamine) + O=C(O)C[N+](=O)[O-] → CNC(=O)C[N+](=O)[O-] + O (water)", "type": "reverse of the hydrolysis of the C(=O)-N bond", "delta_h_kj_per_mol": -44}
{"reaction": "CNC(=O)C(Cl)[N+](=O)[O-] + Cl (hydrogen chloride) → CNC(=O)C[N+](=O)[O-] + ClCl (chlorine)", "type": "reverse of the chlorination of a saturated carbon", "delta_h_kj_per_mol": 91}
{"reaction": "CNC(C)=O (N-methylacetamide) + C[N+](=O)[O-] (nitromethane) → CNC(=O)C[N+](=O)[O-] + C (methane)", "type": "reverse of the exchange of groups with methane", "delta_h_kj_per_mol": -5}
{"reaction": "CC[N+](=O)[O-] + CNC=O → CNC(=O)C[N+](=O)[O-] + C (methane)", "type": "reverse of the exchange of groups with methane", "delta_h_kj_per_mol": -22}
{"reaction": "CC(=O)NCC#N + COC (dimethyl ether) → COCC(=O)NCC#N + C (methane)", "type": "reverse of the exchange of groups with methane", "delta_h_kj_per_mol": -24}
{"reaction": "N#CCNC(=O)COCCl + Cl (hydrogen chloride) → COCC(=O)NCC#N + ClCl (chlorine)", "type": "reverse of the chlorination of a saturated carbon", "delta_h_kj_per_mol": 129}
{"reaction": "COCC(=O)NCC(N)=O → COCC(=O)NCC#N + O (water)", "type": "reverse of the addition of water to the C≡N bond", "delta_h_kj_per_mol": 96}
{"reaction": "COCC(=O)O + N#CCN → COCC(=O)NCC#N + O (water)", "type": "reverse of the hydrolysis of the C(=O)-N bond", "delta_h_kj_per_mol": -29}
{"reaction": "COCC(=O)NCC=NO + O (water) → COCC(=O)NCC=O + NO (hydroxylamine)", "type": "reverse of the oxime formation", "delta_h_kj_per_mol": 47}
{"reaction": "COCC(=O)NC(Cl)C=O + Cl (hydrogen chloride) → COCC(=O)NCC=O + ClCl (chlorine)", "type": "reverse of the chlorination of a saturated carbon", "delta_h_kj_per_mol": 119}
{"reaction": "CCOC + O=CCNC=O → COCC(=O)NCC=O + C (methane)", "type": "reverse of the exchange of groups with methane", "delta_h_kj_per_mol": -34}
{"reaction": "COCC(=O)NCC(O)OC → COCC(=O)NCC=O + CO (methanol)", "type": "reverse of the addition of methanol to the carbonyl group", "delta_h_kj_per_mol": 51}
{"reaction": "COCC(=O)NC(S)Cl + Cl (hydrogen chloride) → COCC(=O)NCS + ClCl (chlorine)", "type": "reverse of the chlorination of a saturated carbon", "delta_h_kj_per_mol": 111}
{"reaction": "COC(Cl)C(=O)NCS + Cl (hydrogen chloride) → COCC(=O)NCS + ClCl (chlorine)", "type": "reverse of the chlorination of a saturated carbon", "delta_h_kj_per_mol": 126}
{"reaction": "COCC(=O)O + NCS → COCC(=O)NCS + O (water)", "type": "reverse of the hydrolysis of the C(=O)-N bond", "delta_h_kj_per_mol": -37}
{"reaction": "CCOC + O=CNCS → COCC(=O)NCS + C (methane)", "type": "reverse of the exchange of groups with methane", "delta_h_kj_per_mol": -37}
{"reaction": "CCOC + CSCNC=O → COCC(=O)NCSC + C (methane)", "type": "reverse of the exchange of groups with methane", "delta_h_kj_per_mol": -37}
{"reaction": "CSCNC(=O)COCCl + Cl (hydrogen chloride) → COCC(=O)NCSC + ClCl (chlorine)", "type": "reverse of the chlorination of a saturated carbon", "delta_h_kj_per_mol": 130}
{"reaction": "COCC(=O)O + CSCN → COCC(=O)NCSC + O (water)", "type": "reverse of the hydrolysis of the C(=O)-N bond", "delta_h_kj_per_mol": -38}
{"reaction": "COCC(=O)NCSCCl + Cl (hydrogen chloride) → COCC(=O)NCSC + ClCl (chlorine)", "type": "reverse of the chlorination of a saturated carbon", "delta_h_kj_per_mol": 112}
{"reaction": "CCC#N + COCNC=O → COCNC(=O)CC#N + C (methane)", "type": "reverse of the exchange of groups with methane", "delta_h_kj_per_mol": -35}
{"reaction": "COCNC(=O)CC(N)=O → COCNC(=O)CC#N + O (water)", "type": "reverse of the addition of water to the C≡N bond", "delta_h_kj_per_mol": 86}
{"reaction": "N#CCC(=O)NCOCCl + Cl (hydrogen chloride) → COCNC(=O)CC#N + ClCl (chlorine)", "type": "reverse of the chlorination of a saturated carbon", "delta_h_kj_per_mol": 132}
{"reaction": "COCNC(=O)C(Cl)C#N + Cl (hydrogen chloride) → COCNC(=O)CC#N + ClCl (chlorine)", "type": "reverse of the chlorination of a saturated carbon", "delta_h_kj_per_mol": 84}
{"reaction": "COCNC(=O)CC=O + [H][H] (hydrogen) → COCNC(=O)CCO", "type": "reverse of the loss of hydrogen from the alcohol", "delta_h_kj_per_mol": -84}
{"reaction": "COCN + O=C(O)CCO → COCNC(=O)CCO + O (water)", "type": "reverse of the hydrolysis of the C(=O)-N bond", "delta_h_kj_per_mol": -20}
{"reaction": "C=CC(=O)NCOC + O (water) → COCNC(=O)CCO", "type": "reverse of the loss of water", "delta_h_kj_per_mol": -46}
{"reaction": "CCCO (1-propanol) + COCNC=O → COCNC(=O)CCO + C (methane)", "type": "reverse of the exchange of groups with methane", "delta_h_kj_per_mol": -56}